## Enthalpies of isomers (calculated, isolated molecules, 298.15 K)

### C6H9N (±0.17 kcal/mol)

isomer,ΔH relative to the lowest isomer listed (kcal/mol)
CC/C=C\CC#N,2.1
CC/C=C/CC#N,0.0

### C18H19N3 (±0.9 kcal/mol)

isomer,ΔH relative to the lowest isomer listed (kcal/mol)
C(#CN1CCCC1)c1cncc2ccc3c(c12)CCNC3,49.1
C=CC1(/N=C/[C@H]2CCCc3ccc4ncncc4c32)CC1,36.9
N#C[C@H]1CCC[C@@H](Cc2ccnnc2)c2ccccc2C1,27.1
CC(C)(C)[C@H](c1ccccc1)c1cccc2ncnnc12,21.6
C(=N\[C@H]1CCc2c1ccc1c2CCNC1)/c1cccnc1,11.4
C[C@H](c1cccnc1)c1[nH]cc2c3c(ncc12)CCCC3,0.0

### C10H13NO3 (±0.2 kcal/mol)

isomer,ΔH relative to the lowest isomer listed (kcal/mol)
CN(C)C(=O)/C=C/[C@H](O)c1ccco1,1.4
CN(C)C(=O)/C=C\[C@H](O)c1ccco1,0.0

### C13H24N2S (±0.3 kcal/mol)

isomer,ΔH relative to the lowest isomer listed (kcal/mol)
C1CS[C@H]2C[C@H]3NCCC[C@H]3NCC[C@H]2C1,1.8
C1CS[C@H]2C[C@H]3NCCC[C@@H]3NCC[C@H]2C1,0.8
C1CS[C@H]2C[C@H]3NCCC[C@@H]3NCC[C@@H]2C1,0.3
C1CS[C@H]2C[C@H]3NCCC[C@H]3NCC[C@@H]2C1,0.0

### C14H20FN3O3 (±0.3 kcal/mol)

isomer,ΔH relative to the lowest isomer listed (kcal/mol)
C=C(F)O[C@]12CCCC[C@H](CC)[C@]1([N+](=O)[O-])NC[C@@H]2C#N,4.7
C=C(F)O[C@]12CCCC[C@H](CC)[C@]1([N+](=O)[O-])NC[C@H]2C#N,4.3
C=C(F)O[C@]12CCCC[C@H](CC)[C@@]1([N+](=O)[O-])NC[C@@H]2C#N,2.4
C=C(F)O[C@]12CCCC[C@H](CC)[C@@]1([N+](=O)[O-])NC[C@H]2C#N,0.0

### C8H18N2O (±0.2 kcal/mol)

isomer,ΔH relative to the lowest isomer listed (kcal/mol)
CN[C@H]1CO[C@@H](C(C)(C)C)N1,0.9
CN[C@H]1CO[C@H](C(C)(C)C)N1,0.0

### C8H15N3O (±0.5 kcal/mol)

isomer,ΔH relative to the lowest isomer listed (kcal/mol)
O/N=C\N1CN[C@H]2CCCC[C@H]21,37.8
C[C@H]1CCO[C@@H](N(N)C#N)CC1,37.1
C1CN[C@H]2NCO[C@@H]3NC[C@]23C1,24.2
C=CC[C@H]1CCN[C@H](C(N)=O)N1,0.0

### C11H22N2S (±0.2 kcal/mol)

isomer,ΔH relative to the lowest isomer listed (kcal/mol)
CN[C@]1(S)CCC[C@H](NC2CC2)CC1,0.3
CN[C@]1(S)CCC[C@@H](NC2CC2)CC1,0.0